Bond dissociation enthalpy by substituent, computed (gas phase, 298.15 K, machine-learned potential, ±2 kJ/mol)

substituent	molecule	product	bond dissociation enthalpy (kJ/mol)
H	C=CCNC(=O)c1ccccc1	C=CCN[C]=O + [c]1ccccc1	423
ethyl	C=CCNC(=O)c1cccc(CC)c1	C=CCN[C]=O + CCc1c[c]ccc1	423
carbamoyl	C=CCNC(=O)c1cccc(C(N)=O)c1	C=CCN[C]=O + NC(=O)c1c[c]ccc1	426
hydroxy	C=CCNC(=O)c1cccc(O)c1	C=CCN[C]=O + Oc1c[c]ccc1	425
ethynyl	C#Cc1cccc(C(=O)NCC=C)c1	C#Cc1c[c]ccc1 + C=CCN[C]=O	423
fluoro	C=CCNC(=O)c1cccc(F)c1	C=CCN[C]=O + Fc1c[c]ccc1	422
tert-butyl	C=CCNC(=O)c1cccc(C(C)(C)C)c1	C=CCN[C]=O + CC(C)(C)c1c[c]ccc1	424
formyl	C=CCNC(=O)c1cccc(C=O)c1	C=CCN[C]=O + O=Cc1c[c]ccc1	424
amino	C=CCNC(=O)c1cccc(N)c1	C=CCN[C]=O + Nc1c[c]ccc1	424
chloro	C=CCNC(=O)c1cccc(Cl)c1	C=CCN[C]=O + Clc1c[c]ccc1	422
acetamido	C=CCNC(=O)c1cccc(NC(C)=O)c1	C=CCN[C]=O + CC(=O)Nc1c[c]ccc1	426
cyclopropyl	C=CCNC(=O)c1cccc(C2CC2)c1	C=CCN[C]=O + [c]1cccc(C2CC2)c1	424
hydroxymethyl	C=CCNC(=O)c1cccc(CO)c1	C=CCN[C]=O + OCc1c[c]ccc1	423
phenyl	C=CCNC(=O)c1cccc(-c2ccccc2)c1	C=CCN[C]=O + [c]1cccc(-c2ccccc2)c1	424
isopropyl	C=CCNC(=O)c1cccc(C(C)C)c1	C=CCN[C]=O + CC(C)c1c[c]ccc1	424
cyano	C=CCNC(=O)c1cccc(C#N)c1	C=CCN[C]=O + N#Cc1c[c]ccc1	423
bromo	C=CCNC(=O)c1cccc(Br)c1	C=CCN[C]=O + Brc1c[c]ccc1	422
methyl	C=CCNC(=O)c1cccc(C)c1	C=CCN[C]=O + Cc1c[c]ccc1	423
mercapto	C=CCNC(=O)c1cccc(S)c1	C=CCN[C]=O + Sc1c[c]ccc1	423
nitro	C=CCNC(=O)c1cccc([N+](=O)[O-])c1	C=CCN[C]=O + O=[N+]([O-])c1c[c]ccc1	424